Enthalpies of homolysis, computed (gas phase, 298.15 K, ±2 kJ/mol)

CCOc1cccc(Cl)c1

| bond | radicals formed | enthalpy of homolysis (kJ/mol) |
| --- | --- | --- |
| C-H | CCOc1cc[c]c(Cl)c1 + hydrogen atom ([H]) | 483.1 |
| C-H | CCOc1[c]c(Cl)ccc1 + hydrogen atom ([H]) | 478.6 |
| C-H | CCOc1[c]ccc(Cl)c1 + hydrogen atom ([H]) | 474.5 |
| C-H | CCOc1c[c]cc(Cl)c1 + hydrogen atom ([H]) | 471.9 |
| C-H | [CH2]COc1cccc(Cl)c1 + hydrogen atom ([H]) | 430.6 |
| C-O | CC[O] + Clc1c[c]ccc1 | 428.4 |
| C-Cl | CCOc1c[c]ccc1 + chlorine atom ([Cl]) | 405.1 |
| C-H | C[CH]Oc1cccc(Cl)c1 + hydrogen atom ([H]) | 403.5 |
| C-C | methyl radical ([CH3]) + [CH2]Oc1cccc(Cl)c1 | 373.4 |
| C-O | ethyl radical ([CH2]C) + [O]c1cccc(Cl)c1 | 286.7 |

CCOc1cccc(F)c1

| bond | radicals formed | enthalpy of homolysis (kJ/mol) |
| --- | --- | --- |
| C-F | CCOc1c[c]ccc1 + fluorine atom ([F]) | 529.2 |
| C-H | CCOc1cc[c]c(F)c1 + hydrogen atom ([H]) | 486.1 |
| C-H | CCOc1[c]c(F)ccc1 + hydrogen atom ([H]) | 482.7 |
| C-H | CCOc1[c]ccc(F)c1 + hydrogen atom ([H]) | 475.4 |
| C-H | CCOc1c[c]cc(F)c1 + hydrogen atom ([H]) | 472.3 |
| C-H | [CH2]COc1cccc(F)c1 + hydrogen atom ([H]) | 430.7 |
| C-O | CC[O] + Fc1c[c]ccc1 | 428.7 |
| C-H | C[CH]Oc1cccc(F)c1 + hydrogen atom ([H]) | 403.3 |
| C-C | methyl radical ([CH3]) + [CH2]Oc1cccc(F)c1 | 373.1 |
| C-O | ethyl radical ([CH2]C) + [O]c1cccc(F)c1 | 285.7 |

CCOc1cccc(N)c1

| bond | radicals formed | enthalpy of homolysis (kJ/mol) |
| --- | --- | --- |
| C-H | CCOc1cc[c]c(N)c1 + hydrogen atom ([H]) | 477.7 |
| C-H | CCOc1[c]ccc(N)c1 + hydrogen atom ([H]) | 475.0 |
| C-H | CCOc1[c]c(N)ccc1 + hydrogen atom ([H]) | 474.9 |
| C-H | CCOc1c[c]cc(N)c1 + hydrogen atom ([H]) | 469.7 |
| C-N | CCOc1c[c]ccc1 + amino radical ([NH2]) | 434.9 |
| C-H | [CH2]COc1cccc(N)c1 + hydrogen atom ([H]) | 429.8 |
| C-O | CC[O] + Nc1c[c]ccc1 | 426.7 |
| C-H | C[CH]Oc1cccc(N)c1 + hydrogen atom ([H]) | 401.9 |
| N-H | CCOc1cccc([NH])c1 + hydrogen atom ([H]) | 377.8 |
| C-C | methyl radical ([CH3]) + [CH2]Oc1cccc(N)c1 | 370.9 |
| C-O | ethyl radical ([CH2]C) + Nc1cccc([O])c1 | 278.6 |